**Vibrations, computed (isolated molecules, harmonic)**

O/N=C\Cc1ccc(Cl)cc1, C8H8ClNO

Vibrational wavenumbers, cm⁻¹: 21, 50, 82, 168, 202, 304, 328, 366, 395, 415, 427, 498, 556, 642, 652, 683, 732, 814, 840, 848, 898, 915, 936, 963, 988, 1037, 1067, 1119, 1124, 1198, 1218, 1225, 1305, 1319, 1335, 1350, 1390, 1440, 1487, 1531, 1622, 1646, 1709, 3067, 3127, 3178, 3179, 3187, 3211, 3212, 3845
Zero-point energy: 91.3 kcal/mol
Entropy at 298.15 K (vibrations below 60 cm^-1 counted as 60): 420.1 J/(mol K)
Rotational constants (GHz): 2.739, 0.419, 0.379

O/N=C/Cc1ccco1, C6H7NO2

Vibrational wavenumbers, cm⁻¹: 41, 59, 143, 241, 279, 332, 369, 402, 590, 610, 646, 716, 747, 818, 877, 887, 902, 947, 970, 1004, 1031, 1102, 1115, 1165, 1220, 1238, 1262, 1282, 1346, 1424, 1450, 1480, 1551, 1640, 1709, 3046, 3095, 3129, 3258, 3269, 3294, 3846
Zero-point energy: 78.0 kcal/mol
Entropy at 298.15 K (vibrations below 60 cm^-1 counted as 60): 380.9 J/(mol K)
Rotational constants (GHz): 5.413, 0.779, 0.698

O/N=C\Cc1ccco1, C6H7NO2

Vibrational wavenumbers, cm⁻¹: 33, 55, 107, 225, 294, 376, 402, 504, 610, 618, 670, 747, 794, 813, 826, 878, 900, 923, 938, 967, 1030, 1079, 1106, 1175, 1195, 1243, 1285, 1307, 1339, 1392, 1424, 1454, 1555, 1652, 1706, 3046, 3100, 3193, 3258, 3269, 3294, 3846
Zero-point energy: 78.1 kcal/mol
Entropy at 298.15 K (vibrations below 60 cm^-1 counted as 60): 379.9 J/(mol K)
Rotational constants (GHz): 5.955, 0.782, 0.732